Vibrations (computed, isolated molecules, harmonic)

COc1ccc([C@H]2C(=O)OC[C@@H]2C(C)(C)C)cc1, C15H20O3:

Vibrational wavenumbers, cm⁻¹: 28, 37, 46, 81, 96, 120, 154, 180, 191, 221, 235, 261, 269, 276, 295, 307, 327, 355, 372, 378, 423, 427, 454, 498, 514, 531, 582, 589, 638, 647, 712, 737, 794, 798, 821, 838, 863, 911, 931, 949, 950, 952, 960, 975, 996, 1029, 1031, 1047, 1079, 1084, 1104, 1123, 1135, 1171, 1183, 1198, 1201, 1214, 1229, 1239, 1262, 1272, 1283, 1301, 1308, 1338, 1346, 1364, 1384, 1403, 1406, 1413, 1434, 1457, 1480, 1487, 1492, 1493, 1507, 1511, 1517, 1517, 1525, 1531, 1558, 1631, 1668, 1848, 3017, 3021, 3024, 3028, 3032, 3042, 3054, 3090, 3099, 3102, 3103, 3108, 3109, 3124, 3136, 3159, 3169, 3172, 3207, 3220
Zero-point energy: 8.836 eV
Entropy at 298.15 K (vibrations below 60 cm^-1 counted as 60): 555.3 J/(mol K)
Rotational constants (GHz): 0.701, 0.255, 0.212

C[S@](=O)[C@H](O)C(=O)Cc1ccc(C#N)cc1, C11H11NO3S:

Vibrational wavenumbers, cm⁻¹: 26, 41, 46, 62, 97, 115, 131, 169, 206, 224, 243, 272, 300, 336, 343, 369, 397, 409, 432, 479, 543, 548, 560, 572, 654, 655, 704, 713, 746, 802, 837, 854, 867, 882, 949, 958, 981, 983, 1004, 1043, 1092, 1107, 1134, 1162, 1189, 1202, 1218, 1228, 1253, 1306, 1316, 1330, 1335, 1355, 1433, 1448, 1459, 1468, 1469, 1548, 1612, 1659, 1755, 2282, 3048, 3053, 3062, 3131, 3155, 3172, 3182, 3188, 3209, 3211, 3657
Zero-point energy: 5.516 eV
Entropy at 298.15 K (vibrations below 60 cm^-1 counted as 60): 530.8 J/(mol K)
Rotational constants (GHz): 0.871, 0.253, 0.228

C[S@](=O)[C@@H](O)C(=O)Cc1ccc(C#N)cc1, C11H11NO3S:

Vibrational wavenumbers, cm⁻¹: 29, 42, 47, 62, 106, 115, 133, 172, 199, 217, 240, 279, 309, 338, 342, 377, 392, 409, 432, 490, 546, 548, 561, 572, 644, 655, 682, 716, 744, 791, 835, 856, 868, 884, 945, 949, 980, 983, 1003, 1043, 1095, 1113, 1133, 1168, 1199, 1202, 1219, 1230, 1260, 1310, 1316, 1333, 1336, 1356, 1432, 1447, 1454, 1462, 1474, 1548, 1613, 1659, 1745, 2282, 3043, 3050, 3078, 3122, 3157, 3164, 3181, 3192, 3211, 3211, 3660
Zero-point energy: 5.517 eV
Entropy at 298.15 K (vibrations below 60 cm^-1 counted as 60): 529.5 J/(mol K)
Rotational constants (GHz): 1.024, 0.244, 0.225

CC(C)(S)CC(N)=O, C5H11NOS:

Vibrational wavenumbers, cm⁻¹: 49, 105, 176, 230, 256, 271, 284, 298, 343, 360, 395, 448, 471, 542, 594, 617, 726, 855, 887, 890, 932, 964, 1002, 1046, 1107, 1162, 1200, 1240, 1269, 1338, 1397, 1407, 1426, 1474, 1489, 1493, 1504, 1514, 1631, 1762, 2692, 3030, 3039, 3050, 3104, 3111, 3120, 3125, 3128, 3559, 3701
Zero-point energy: 4.328 eV
Entropy at 298.15 K (vibrations below 60 cm^-1 counted as 60): 400.2 J/(mol K)
Rotational constants (GHz): 2.468, 1.254, 1.031

CN(C)[C@H]1CCNS1, C5H12N2S:

Vibrational wavenumbers, cm⁻¹: 53, 120, 200, 252, 276, 305, 318, 379, 438, 480, 543, 593, 693, 712, 830, 868, 916, 931, 1005, 1050, 1069, 1092, 1093, 1119, 1184, 1192, 1203, 1246, 1261, 1314, 1325, 1354, 1395, 1415, 1437, 1469, 1486, 1492, 1498, 1507, 1514, 1529, 2958, 2970, 3058, 3072, 3079, 3084, 3090, 3107, 3123, 3126, 3129, 3484
Zero-point energy: 4.801 eV
Entropy at 298.15 K (vibrations below 60 cm^-1 counted as 60): 378.6 J/(mol K)
Rotational constants (GHz): 2.875, 1.359, 1.208

CN(C)c1nc(C=O)cs1, C6H8N2OS:

Vibrational wavenumbers, cm⁻¹: 67, 96, 138, 155, 171, 186, 223, 260, 301, 352, 410, 495, 546, 573, 653, 700, 733, 747, 881, 940, 1006, 1016, 1087, 1129, 1147, 1168, 1179, 1286, 1340, 1373, 1423, 1449, 1466, 1492, 1502, 1508, 1517, 1544, 1598, 1750, 2973, 2999, 3012, 3092, 3112, 3138, 3167, 3268
Zero-point energy: 3.742 eV
Entropy at 298.15 K (vibrations below 60 cm^-1 counted as 60): 418.3 J/(mol K)
Rotational constants (GHz): 2.500, 0.738, 0.576